**Reaction enthalpies from bond strengths, computed (isolated molecules, 298.15 K, bond dissociation enthalpies in kcal/mol, ±0.6 kcal/mol)**

CCCC(=O)c1cccc(C(N)=O)c1 + N -> NC(N)=O + CCCC(=O)c1ccccc1; broken C-C in CCCC(=O)c1cccc(C(N)=O)c1 100.8, N-H in N 107.2; formed C-N in NC(N)=O 96.9, C-H in CCCC(=O)c1ccccc1 112.7; ΔH 208.0 - 209.6 = -1.6 kcal/mol

CCCC(=O)c1cccc(CC)c1 + [H][H] -> CCC + CCc1cccc(C=O)c1; broken C-C in CCCC(=O)c1cccc(CC)c1 84.2, H-H in [H][H] 104.1; formed C-H in CCC 101.4, C-H in CCc1cccc(C=O)c1 90.8; ΔH 188.3 - 192.2 = -3.9 kcal/mol

CCCC(=O)c1cccc(NC(C)=O)c1 + N -> CC(=O)Nc1cccc(C(N)=O)c1 + CCC; broken C-C in CCCC(=O)c1cccc(NC(C)=O)c1 84.8, N-H in N 107.2; formed C-N in CC(=O)Nc1cccc(C(N)=O)c1 98.7, C-H in CCC 101.4; ΔH 192.0 - 200.1 = -8.1 kcal/mol